**Calculated reaction enthalpies from bond strengths (gas phase, 298.15 K, bond dissociation enthalpies in kJ/mol, ±2 kJ/mol)**

C#CCCOC(=N)CNC(C)=O + F (hydrogen fluoride) -> CC(=O)NF + C#CCCOC(C)=N
Broken: N-C in C#CCCOC(=N)CNC(C)=O 375, F-H in F (hydrogen fluoride) 570
Formed: N-F in CC(=O)NF 301, C-H in C#CCCOC(C)=N 404
ΔH = 945 - 705 = 240 kJ/mol